**Computed torsional energies (gas phase, the rest relaxed at each angle, atoms numbered as in the SMILES, hydrogens last, ±0.4 kJ/mol)**

C=C(C)c1ccn[nH]1:

C1-C2-C4-C5 angle (degrees)	relative energy (kJ/mol)
0	2.0
15	2.5
30	4.0
45	6.8
60	10.4
75	13.5
90	14.7
105	12.7
120	8.1
135	3.8
150	1.1
165	0.1
180	0.0
195	0.1
210	1.1
225	3.8
240	8.1
255	12.7
270	14.7
285	13.5
300	10.4
315	6.8
330	4.0
345	2.5

C=CCC1C=CC=C1:

C2-C3-C4-C5 angle (degrees)	relative energy (kJ/mol)
0	21.6
15	17.0
30	9.5
45	3.9
60	0.0
75	0.3
90	5.6
105	12.7
120	16.7
135	14.8
150	8.9
165	3.0
180	0.5
195	3.0
210	8.9
225	14.8
240	16.7
255	12.7
270	5.6
285	0.3
300	0.0
315	3.9
330	9.5
345	17.0

C[C@@H](O)C1CC1:

C1-C2-C4-C5 angle (degrees)	relative energy (kJ/mol)
0	17.1
15	21.9
30	22.5
45	16.8
60	8.4
75	2.1
90	0.0
105	2.5
120	9.3
135	18.4
150	22.6
165	19.0
180	12.6
195	7.5
210	5.6
225	7.8
240	13.2
255	18.0
270	18.4
285	15.0
300	11.6
315	10.6
330	11.2
345	12.9